Relaxed molecules, calculated positions (Å). Atoms in the order of the SMILES, hydrogens last

## CC(=O)N/C=C\C(=O)CCl

atom  x (Å)   y (Å)   z (Å)
C1    -2.142  -2.422  -0.787
C2    -0.656  -2.201  -0.753
O3    0.163   -3.034  -1.068
N4    -0.286  -0.933  -0.324
C5    1.019   -0.557  -0.220
C6    1.430   0.666   0.191
C7    0.495   1.702   0.574
O8    -0.727  1.559   0.557
C9    1.010   3.031   1.096
Cl10  2.563   3.549   0.402
H11   -2.340  -3.444  -1.090
H12   -2.605  -1.733  -1.494
H13   -2.574  -2.234  0.194
H14   -0.974  -0.235  -0.065
H15   1.722   -1.330  -0.497
H16   2.487   0.869   0.233
H17   1.147   2.954   2.173
H18   0.270   3.793   0.881

Double bonds: C2=O3, C5=C6, C7=O8

Angles: C1–C2–O3 124°, C1–C2–N4 114°, O3–C2–N4 122°, C2–N4–C5 122°, N4–C5–C6 124°, C5–C6–C7 122°, C6–C7–O8 124°, C6–C7–C9 120°, O8–C7–C9 116°, C7–C9–Cl10 115°

## COC(=O)[C@H]1C=C[C@@H](c2ccc(Cl)cc2)C=C1

atom  x (Å)   y (Å)   z (Å)
C1    -2.812  3.604   -0.548
O2    -1.846  2.964   -1.392
C3    -1.661  1.661   -1.130
O4    -2.270  1.056   -0.286
C5    -0.556  1.085   -2.002
C6    0.760   1.460   -1.377
C7    1.602   0.565   -0.863
C8    1.349   -0.916  -0.851
C9    1.216   -1.419  0.577
C10   0.103   -1.066  1.342
C11   -0.026  -1.511  2.650
C12   0.967   -2.317  3.195
Cl13  0.805   -2.882  4.826
C14   2.081   -2.681  2.455
C15   2.196   -2.227  1.145
C16   0.138   -1.282  -1.657
C17   -0.719  -0.395  -2.158
H18   -2.513  3.526   0.493
H19   -2.833  4.640   -0.866
H20   -3.787  3.142   -0.675
H21   -0.640  1.580   -2.973
H22   0.996   2.516   -1.339
H23   2.525   0.902   -0.406
H24   2.223   -1.417  -1.283
H25   -0.674  -0.447  0.909
H26   -0.888  -1.244  3.244
H27   2.840   -3.309  2.897
H28   3.063   -2.509  0.560
H29   -0.046  -2.341  -1.795
H30   -1.594  -0.737  -2.696

Double bonds: C3=O4, C6=C7, C16=C17
Aromatic bonds: C9:C10, C9:C15, C10:C11, C11:C12, C12:C14, C14:C15

Angles: C1–O2–C3 114°, O2–C3–O4 124°, O2–C3–C5 111°, O4–C3–C5 125°, C3–C5–C6 108°, C3–C5–C17 111°, C6–C5–C17 113°, C5–C6–C7 123°, C6–C7–C8 124°, C7–C8–C9 110°, C7–C8–C16 112°, C9–C8–C16 111°, C8–C9–C10 120°, C8–C9–C15 121°, C10–C9–C15 119°, C9–C10–C11 121°, C10–C11–C12 119°, C11–C12–Cl13 119°, C11–C12–C14 121°, Cl13–C12–C14 119°, C12–C14–C15 119°, C9–C15–C14 121°, C8–C16–C17 124°, C5–C17–C16 123°